# Isomers of C9H12ClNO, computed (gas phase, 298.15 K, ±2 kJ/mol)

isomer: relative enthalpy (kJ/mol)
- N[C@@](O)(CCCl)c1ccccc1: 5.2
- CN(/C=C/CCl)Cc1ccco1: 178.5
- CN(/C=C/c1ccco1)CCCl: 162.9
- NC[C@@H](CCl)Oc1ccccc1: 65.7
- CN(C)COc1cccc(Cl)c1: 100.8
- Nc1ccc(CC[C@@H](O)Cl)cc1: 0.0
- CC[C@@](N)(O)c1ccc(Cl)cc1: 0.8
- CO[C@@H](Cl)CCc1ccncc1: 66.5